## Conformers of C#CCNC(=O)[C@H](N)C(F)(F)F, computed (isolated molecules, atoms numbered as in the SMILES, hydrogens last, machine-learned potential, ±0.004 eV)

conformer: shape | ΔE (eV)
1: C2-C3-N4-C5 156°; C3-N4-C5-O6 2°; N4-C5-C7-N8 -21°; C5-C7-N8-H18 166°; C5-C7-C9-F10 -64° | 0.000
2: C2-C3-N4-C5 -116°; C3-N4-C5-O6 -4°; N4-C5-C7-N8 -21°; C5-C7-N8-H18 166°; C5-C7-C9-F10 -65° | 0.002
3: C2-C3-N4-C5 -170°; C3-N4-C5-O6 3°; N4-C5-C7-N8 171°; C5-C7-N8-H18 15°; C5-C7-C9-F10 54°; hydrogen bond N8-H···O6 2.07 Å | 0.022
4: C2-C3-N4-C5 -174°; C3-N4-C5-O6 -4°; N4-C5-C7-N8 24°; C5-C7-N8-H18 -173°; C5-C7-C9-F10 -62° | 0.023
5: C2-C3-N4-C5 -121°; C3-N4-C5-O6 -7°; N4-C5-C7-N8 23°; C5-C7-N8-H18 -172°; C5-C7-C9-F10 178° | 0.033